## Tautomeric equilibria (calculated, isolated molecules, 298.15 K, machine-learned potential, ±1.5 kJ/mol)

tautomer A: tautomer B, ΔH (A to B) (kJ/mol), ΔG (A to B) (kJ/mol), B at equilibrium (%)
C=CC(=O)OC=CO: C=CC(=O)OCC=O, -26, -27, >99